# Reaction enthalpies from bond strengths (computed, gas phase, 298.15 K, bond dissociation enthalpies in kcal/mol, from a machine-learned potential, ±0.5 kcal/mol)

CC#CNCC(=O)O + S → CC#CS + NCC(=O)O; broken C-N in CC#CNCC(=O)O 114.9, S-H in S 90.9; formed C-S in CC#CS 107.3, N-H in NCC(=O)O 100.9; ΔH 205.8 - 208.2 = -2.4 kcal/mol

CN=CCS(C)=O + F → CS(=O)CC=NCF + [H][H]; broken C-H in CN=CCS(C)=O 88.1, F-H in F 136.3; formed C-F in CS(=O)CC=NCF 102.7, H-H in [H][H] 104.1; ΔH 224.4 - 206.8 = 17.6 kcal/mol

CC#CCC(=O)OCc1ccc(C#N)cc1 + OO → CC#CCC(=O)OO + N#Cc1ccc(CO)cc1; broken O-C in CC#CCC(=O)OCc1ccc(C#N)cc1 75.1, O-O in OO 50.1; formed O-O in CC#CCC(=O)OO 44.9, C-O in N#Cc1ccc(CO)cc1 80.1; ΔH 125.2 - 125.0 = 0.2 kcal/mol

NCc1cc(F)nc(C(N)=O)c1 + ClCl → Cl + NCc1cc(F)nc(C(N)=O)c1Cl; broken H-C in NCc1cc(F)nc(C(N)=O)c1 116.7, Cl-Cl in ClCl 57.8; formed H-Cl in Cl 103.0, C-Cl in NCc1cc(F)nc(C(N)=O)c1Cl 93.7; ΔH 174.5 - 196.7 = -22.2 kcal/mol